Conformers (computed, gas phase, atoms numbered as in the SMILES, hydrogens last, from a machine-learned potential, ±0.1 kcal/mol)

**CO/C(C)=N/CNC(C)=O**

| conformer | shape | ΔE (kcal/mol) |
| --- | --- | --- |
| 1 | C1-O2-C3-C4 -180°; C3-N5-C6-N7 -115°; N5-C6-N7-C8 87°; C6-N7-C8-C9 -173° | 0.00 |
| 2 | C1-O2-C3-C4 180°; C3-N5-C6-N7 -117°; N5-C6-N7-C8 86°; C6-N7-C8-C9 -173° | 0.14 |
| 3 | C1-O2-C3-C4 -179°; C3-N5-C6-N7 178°; N5-C6-N7-C8 -178°; C6-N7-C8-C9 -180° | 1.18 |

**CO/C(C)=N\CNC(C)=O**

| conformer | shape | ΔE (kcal/mol) |
| --- | --- | --- |
| 1 | C1-O2-C3-C4 0°; C3-N5-C6-N7 -180°; N5-C6-N7-C8 180°; C6-N7-C8-C9 179° | 0.00 |
| 2 | C1-O2-C3-C4 3°; C3-N5-C6-N7 176°; N5-C6-N7-C8 -174°; C6-N7-C8-C9 178° | 0.03 |
| 3 | C1-O2-C3-C4 6°; C3-N5-C6-N7 -70°; N5-C6-N7-C8 -71°; C6-N7-C8-C9 -19° | 1.64 |
| 4 | C1-O2-C3-C4 1°; C3-N5-C6-N7 179°; N5-C6-N7-C8 71°; C6-N7-C8-C9 17° | 1.92 |

**CC(=O)[C@H]1CCC[C@@H]2CCCCC[C@H]21**

| conformer | shape | ΔE (kcal/mol) |
| --- | --- | --- |
| 1 | C1-C2-C4-C5 85°; C2 on C4 axial; C9 on C8 equatorial; C13 on C14 equatorial | 0.00 |
| 2 | C1-C2-C4-C5 54°; C2 on C4 axial; C9 on C8 equatorial; C13 on C14 equatorial | 0.27 |
| 3 | C1-C2-C4-C5 117°; C2 on C4 axial; C9 on C8 equatorial; C13 on C14 equatorial | 0.32 |
| 4 | C1-C2-C4-C5 88°; C2 on C4 axial; C9 on C8 equatorial; C13 on C14 equatorial | 0.57 |
| 5 | C1-C2-C4-C5 79°; C2 on C4 axial; C9 on C8 equatorial; C13 on C14 equatorial | 0.66 |

**CC(=O)[C@H]1CCC[C@@H]2CCCCC[C@@H]21**

| conformer | shape | ΔE (kcal/mol) |
| --- | --- | --- |
| 1 | C1-C2-C4-C5 101°; C2 on C4 equatorial; C9 on C8 axial; C13 on C14 equatorial | 0.00 |
| 2 | C1-C2-C4-C5 50°; C2 on C4 axial; C9 on C8 equatorial; C13 on C14 axial | 0.46 |
| 3 | C1-C2-C4-C5 -57°; C2 on C4 equatorial; C9 on C8 axial; C13 on C14 equatorial | 0.63 |
| 4 | C1-C2-C4-C5 -174°; C2 on C4 axial; C9 on C8 equatorial; C13 on C14 axial | 0.82 |
| 5 | C1-C2-C4-C5 96°; C2 on C4 equatorial; C9 on C8 axial; C13 on C14 equatorial | 1.44 |